**Calculated effects of one substituent (isolated molecules, 298.15 K, machine-learned potential, ±0.02 eV)**

Bond dissociation enthalpy

substituent: molecule; product; bond dissociation enthalpy (eV)
- dimethylamino: COC(=O)c1cocc1N(C)C; COC(=O)c1[c]occ1N(C)C + [H]; 5.196
- tert-butyl: COC(=O)c1cocc1C(C)(C)C; COC(=O)c1[c]occ1C(C)(C)C + [H]; 5.204
- benzyl: COC(=O)c1cocc1Cc1ccccc1; COC(=O)c1[c]occ1Cc1ccccc1 + [H]; 5.209
- ethyl: CCc1cocc1C(=O)OC; CCc1co[c]c1C(=O)OC + [H]; 5.213
- fluoro: COC(=O)c1cocc1F; COC(=O)c1[c]occ1F + [H]; 5.248

Deprotonation enthalpy

substituent: molecule; product; deprotonation enthalpy (eV)
- phenyl: NC(Br)C(=O)NCc1ccccc1; NC(Br)C(=O)[N-]Cc1ccccc1; 14.938
- methoxy: COCNC(=O)C(N)Br; COC[N-]C(=O)C(N)Br; 14.980
- benzyl: NC(Br)C(=O)NCCc1ccccc1; NC(Br)C(=O)[N-]CCc1ccccc1; 14.986
- vinyl: C=CCNC(=O)C(N)Br; C=CC[N-]C(=O)C(N)Br; 15.002
- tert-butyl: CC(C)(C)CNC(=O)C(N)Br; CC(C)(C)C[N-]C(=O)C(N)Br; 15.005

Proton affinity

substituent: molecule; product; proton affinity (eV)
- fluoro: CS(=O)(=O)C1CCN(F)C1; CS(=O)(=O)C1CC[NH+](F)C1; 9.016
- ethynyl: C#CN1CCC(S(C)(=O)=O)C1; C#C[NH+]1CCC(S(C)(=O)=O)C1; 9.262
- bromo: CS(=O)(=O)C1CCN(Br)C1; CS(=O)(=O)C1CC[NH+](Br)C1; 9.405
- acetoxy: CC(=O)ON1CCC(S(C)(=O)=O)C1; CC(=O)O[NH+]1CCC(S(C)(=O)=O)C1; 9.625
- vinyl: C=CN1CCC(S(C)(=O)=O)C1; C=C[NH+]1CCC(S(C)(=O)=O)C1; 9.708